Reaction thermochemistry, calculated (isolated molecules, 298.15 K, ±1 kcal/mol)

reaction	type	ΔH (kcal/mol)	ΔG (kcal/mol)
CCC1CCCOCC1 + Cc1cccc(C)c1S(N)(=O)=O -> Cc1cccc(C(C)C2CCCOCC2)c1S(N)(=O)=O + methane, C	reverse of the exchange of groups with methane	-2.6	2.0